# Bond strengths, computed (isolated molecules, 298.15 K, ±2 kJ/mol)

## O=C(NCBr)OCS

bond: radicals formed | bond dissociation enthalpy (kJ/mol)
- N-H: O=C([N]CBr)OCS + [H] | 461
- C-N: O=[C]OCS + [NH]CBr | 430
- C-O: O=[C]NCBr + [O]CS | 422
- C-H: O=C(NCBr)O[CH]S + [H] | 413
- C-N: [NH]C(=O)OCS + [CH2]Br | 406
- C-H: O=C(N[CH]Br)OCS + [H] | 405
- S-H: O=C(NCBr)OC[S] + [H] | 368
- C-O: [O]C(=O)NCBr + [CH2]S | 356
- C-S: [CH2]OC(=O)NCBr + [SH] | 314
- C-Br: [CH2]NC(=O)OCS + [Br] | 272

## O=C(NCBr)OC[N+](=O)[O-]

- N-H: O=C([N]CBr)OC[N+](=O)[O-] + [H] | 465
- C-N: O=[C]OC[N+](=O)[O-] + [NH]CBr | 441
- C-H: O=C(NCBr)O[CH][N+](=O)[O-] + [H] | 420
- C-O: O=[C]NCBr + [O]C[N+](=O)[O-] | 419
- C-N: [NH]C(=O)OC[N+](=O)[O-] + [CH2]Br | 408
- C-H: O=C(N[CH]Br)OC[N+](=O)[O-] + [H] | 406
- C-O: [O]C(=O)NCBr + [CH2][N+](=O)[O-] | 373
- C-Br: [CH2]NC(=O)OC[N+](=O)[O-] + [Br] | 271
- C-N: [CH2]OC(=O)NCBr + O=[N+][O-] | 247

## O=C(NCBr)OCc1ccccc1

- C-H: O=C(NCBr)OCc1[c]cccc1 + [H] | 473
- C-H: O=C(NCBr)OCc1c[c]ccc1 + [H] | 472
- C-H: O=C(NCBr)OCc1cc[c]cc1 + [H] | 472
- N-H: O=C([N]CBr)OCc1ccccc1 + [H] | 457
- C-C: [CH2]OC(=O)NCBr + [c]1ccccc1 | 424
- C-N: O=[C]OCc1ccccc1 + [NH]CBr | 422
- C-O: O=[C]NCBr + [O]Cc1ccccc1 | 421
- C-N: [NH]C(=O)OCc1ccccc1 + [CH2]Br | 401
- C-H: O=C(N[CH]Br)OCc1ccccc1 + [H] | 400
- C-H: O=C(NCBr)O[CH]c1ccccc1 + [H] | 364
- C-O: [O]C(=O)NCBr + [CH2]c1ccccc1 | 325
- C-Br: [CH2]NC(=O)OCc1ccccc1 + [Br] | 269

## O=C(NCC(F)(F)F)OCBr

- C-F: O=C(NC[C](F)F)OCBr + [F] | 534
- N-H: O=C([N]CC(F)(F)F)OCBr + [H] | 454
- C-N: O=[C]OCBr + [NH]CC(F)(F)F | 426
- C-H: O=C(NCC(F)(F)F)O[CH]Br + [H] | 409
- C-N: [NH]C(=O)OCBr + [CH2]C(F)(F)F | 404
- C-H: O=C(N[CH]C(F)(F)F)OCBr + [H] | 401
- C-O: O=[C]NCC(F)(F)F + [O]CBr | 398
- C-C: [CH2]NC(=O)OCBr + F[C](F)F | 380
- C-O: [O]C(=O)NCC(F)(F)F + [CH2]Br | 361
- C-Br: [CH2]OC(=O)NCC(F)(F)F + [Br] | 278